Computed enthalpies of homolysis (gas phase, 298.15 K, some bonds left out, ±0.02 eV)

C=Cc1sc([N+](=O)[O-])nc1N:

bond: radicals formed, enthalpy of homolysis (eV)
- C-C: [CH]=C (vinyl radical) + Nc1[c]sc([N+](=O)[O-])n1, 5.359
- C-N: C=Cc1[c]nc([N+](=O)[O-])s1 + [NH2] (amino radical), 4.726
- C-H: [CH]=Cc1sc([N+](=O)[O-])nc1N + [H] (hydrogen atom), 4.793
- C-H: C=[C]c1sc([N+](=O)[O-])nc1N + [H] (hydrogen atom), 4.152
- N-H: C=Cc1sc([N+](=O)[O-])nc1[NH] + [H] (hydrogen atom), 3.781

C=Cc1scc(C)c1O:

- C-C: [CH]=C (vinyl radical) + Cc1cs[c]c1O, 5.330
- C-C: C=Cc1sc[c]c1O + [CH3] (methyl radical), 4.641
- C-O: C=Cc1[c]c(C)cs1 + [OH] (hydroxyl radical), 4.843
- C-H: [CH]=Cc1scc(C)c1O + [H] (hydrogen atom), 4.720
- C-H: C=[C]c1scc(C)c1O + [H] (hydrogen atom), 4.341
- C-H: C=Cc1s[c]c(C)c1O + [H] (hydrogen atom), 5.097
- C-H: [CH2]c1csc(C=C)c1O + [H] (hydrogen atom), 3.884
- O-H: C=Cc1scc(C)c1[O] + [H] (hydrogen atom), 3.292

C=Cc1scnc1F:

- C-C: [CH]=C (vinyl radical) + Fc1[c]scn1, 5.423
- C-F: C=Cc1[c]ncs1 + [F] (fluorine atom), 5.522
- C-H: [CH]=Cc1scnc1F + [H] (hydrogen atom), 4.849
- C-H: C=[C]c1scnc1F + [H] (hydrogen atom), 4.487
- C-H: C=Cc1s[c]nc1F + [H] (hydrogen atom), 4.875